Calculated acidities (isolated molecules, 298.15 K, machine-learned potential, ±2 kJ/mol):

[N-]=[N+]=NC(=O)CCC1CC1

| ion formed | atom | deprotonation enthalpy (kJ/mol) |
| --- | --- | --- |
| [N-]=[N+]=NC(=O)[CH-]CC1CC1 | C | 1489 |

NC(=O)c1ccc(C(O)Cc2nnon2)cc1

| ion formed | atom | deprotonation enthalpy (kJ/mol) |
| --- | --- | --- |
| [NH-]C(=O)c1ccc(C(O)Cc2nnon2)cc1 | N | 1460 |
| NC(=O)c1ccc(C([O-])Cc2nnon2)cc1 | O | 1471 |